Proton affinities, computed (gas phase, 298.15 K, machine-learned potential, ±2 kJ/mol)

**CC(=O)c1cc(-c2ccccc2)n[nH]1**

ion formed: atom, proton affinity (kJ/mol)
CC(=O)c1cc(-c2ccccc2)[nH+][nH]1: N, 903
CC(=[OH+])c1cc(-c2ccccc2)n[nH]1: O, 846

**C=CC(OC(=O)CNC(C)=O)S(C)=O**

C=CC(OC(=O)CNC(C)=O)S(C)=[OH+]: O, 967
C=CC(OC(=O)CNC(C)=[OH+])S(C)=O: O, 941

**NC(=O)CC(=S)Cl**

NC(=[OH+])CC(=S)Cl: O, 875
NC(=O)CC(=[SH+])Cl: S, 818